## Bond dissociation enthalpies of C=CC1CCN(OC)C1 (calculated, isolated molecules, 298.15 K, ±0.02 eV)

bond: radicals formed, bond dissociation enthalpy (eV)
N-O: C=CC1CC[N]C1 + methoxy radical (C[O]), 2.236
C-O: C=CC1CCN([O])C1 + methyl radical ([CH3]), 2.257
C-H: C=C[C]1CCN(OC)C1 + hydrogen atom ([H]), 3.582
C-H: C=CC1[CH]N(OC)CC1 + hydrogen atom ([H]), 4.035
C-H: C=CC1C[CH]N(OC)C1 + hydrogen atom ([H]), 4.042
C-H: [CH2]ON1CCC(C=C)C1 + hydrogen atom ([H]), 4.172
C-H: C=CC1[CH]CN(OC)C1 + hydrogen atom ([H]), 4.251
C-C: vinyl radical ([CH]=C) + CON1C[CH]CC1, 4.274
C-H: C=[C]C1CCN(OC)C1 + hydrogen atom ([H]), 4.680
C-H: [CH]=CC1CCN(OC)C1 + hydrogen atom ([H]), 4.829